# Reaction enthalpies from bond strengths, computed (gas phase, 298.15 K, bond dissociation enthalpies in kcal/mol, from a machine-learned potential, ±0.4 kcal/mol)

CBC + hydrogen bromide (Br) → CBBr + methane (C); broken B-C in CBC 104.4, Br-H in hydrogen bromide (Br) 87.2; formed B-Br in CBBr 107.3, C-H in methane (C) 104.7; ΔH 191.6 - 212.0 = -20.4 kcal/mol